# Effects of one substituent, computed (isolated molecules, 298.15 K, ±0.02 eV)

## Bond dissociation enthalpy

| substituent | molecule | product | bond dissociation enthalpy (eV) |
| --- | --- | --- | --- |
| amino | NCOC[N+](=O)[O-] | NCO[CH][N+](=O)[O-] + [H] | 3.943 |
| H | COC[N+](=O)[O-] | CO[CH][N+](=O)[O-] + [H] | 3.970 |
| hydroxy | O=[N+]([O-])COCO | O=[N+]([O-])[CH]OCO + [H] | 3.989 |
| vinyl | C=CCOC[N+](=O)[O-] | C=CCO[CH][N+](=O)[O-] + [H] | 4.053 |
| ethyl | CCCOC[N+](=O)[O-] | CCCO[CH][N+](=O)[O-] + [H] | 4.062 |
| acetamido | CC(=O)NCOC[N+](=O)[O-] | CC(=O)NCO[CH][N+](=O)[O-] + [H] | 4.091 |
| methylsulfonyl | CS(=O)(=O)COC[N+](=O)[O-] | CS(=O)(=O)CO[CH][N+](=O)[O-] + [H] | 4.117 |
| acetoxy | CC(=O)OCOC[N+](=O)[O-] | CC(=O)OCO[CH][N+](=O)[O-] + [H] | 4.172 |

| substituent | molecule | product | bond dissociation enthalpy (eV) |
| --- | --- | --- | --- |
| benzyl | N#Cc1csc(Cc2ccccc2)n1 | N#Cc1[c]sc(Cc2ccccc2)n1 + [H] | 5.187 |
| acetamido | CC(=O)Nc1nc(C#N)cs1 | CC(=O)Nc1nc(C#N)[c]s1 + [H] | 5.194 |
| ethyl | CCc1nc(C#N)cs1 | CCc1nc(C#N)[c]s1 + [H] | 5.194 |
| bromo | N#Cc1csc(Br)n1 | N#Cc1[c]sc(Br)n1 + [H] | 5.194 |
| formyl | N#Cc1csc(C=O)n1 | N#Cc1[c]sc(C=O)n1 + [H] | 5.197 |
| methylsulfonyl | CS(=O)(=O)c1nc(C#N)cs1 | CS(=O)(=O)c1nc(C#N)[c]s1 + [H] | 5.206 |
| hydroxy | N#Cc1csc(O)n1 | N#Cc1[c]sc(O)n1 + [H] | 5.211 |
| H | N#Cc1cscn1 | N#Cc1[c]scn1 + [H] | 5.214 |

## Deprotonation enthalpy

| substituent | molecule | product | deprotonation enthalpy (eV) |
| --- | --- | --- | --- |
| nitro | COCOC[N+](=O)[O-] | COCO[CH-][N+](=O)[O-] | 15.442 |
| formyl | COCOCC=O | COCO[CH-]C=O | 15.572 |
| acetyl | COCOCC(C)=O | COCO[CH-]C(C)=O | 15.711 |
| methylsulfonyl | COCOCS(C)(=O)=O | COCO[CH-]S(C)(=O)=O | 15.882 |
| carboxy | COCOCC(=O)O | COCO[CH-]C(=O)O | 15.924 |
| cyano | COCOCC#N | COCO[CH-]C#N | 16.103 |
| carbamoyl | COCOCC(N)=O | COCO[CH-]C(N)=O | 16.251 |
| methylsulfinyl | COCOCS(C)=O | COCO[CH-]S(C)=O | 16.257 |